# Enthalpies of homolysis (computed, gas phase, 298.15 K, some bonds left out, ±2 kJ/mol)

## O=S(=O)(O)Cc1ccc(Cl)cc1

| bond | radicals formed | enthalpy of homolysis (kJ/mol) |
| --- | --- | --- |
| C-S | O=[S](=O)O + [CH2]c1ccc(Cl)cc1 | 279 |
| O-S | O=[S](=O)Cc1ccc(Cl)cc1 + hydroxyl radical ([OH]) | 377 |
| C-H | O=S(=O)(O)[CH]c1ccc(Cl)cc1 + hydrogen atom ([H]) | 386 |
| C-Cl | O=S(=O)(O)Cc1cc[c]cc1 + chlorine atom ([Cl]) | 405 |
| C-C | [CH2]S(=O)(=O)O + Clc1cc[c]cc1 | 447 |
| O-H | [O]S(=O)(=O)Cc1ccc(Cl)cc1 + hydrogen atom ([H]) | 456 |
| C-H | O=S(=O)(O)Cc1[c]cc(Cl)cc1 + hydrogen atom ([H]) | 477 |
| C-H | O=S(=O)(O)Cc1c[c]c(Cl)cc1 + hydrogen atom ([H]) | 481 |

## C#CC1CCN(Cc2ccccc2)C1

| bond | radicals formed | enthalpy of homolysis (kJ/mol) |
| --- | --- | --- |
| C-N | C#CC1CC[N]C1 + benzyl radical ([CH2]c1ccccc1) | 278 |
| C-H | C#CC1CCN([CH]c2ccccc2)C1 + hydrogen atom ([H]) | 346 |
| C-H | C#C[C]1CCN(Cc2ccccc2)C1 + hydrogen atom ([H]) | 359 |
| C-H | C#CC1C[CH]N(Cc2ccccc2)C1 + hydrogen atom ([H]) | 383 |
| C-H | C#CC1[CH]N(Cc2ccccc2)CC1 + hydrogen atom ([H]) | 385 |
| C-C | C#CC1CCN([CH2])C1 + phenyl radical ([c]1ccccc1) | 399 |
| C-H | C#CC1[CH]CN(Cc2ccccc2)C1 + hydrogen atom ([H]) | 413 |
| C-H | C#CC1CCN(Cc2c[c]ccc2)C1 + hydrogen atom ([H]) | 470 |
| C-H | C#CC1CCN(Cc2[c]cccc2)C1 + hydrogen atom ([H]) | 471 |
| C-H | C#CC1CCN(Cc2cc[c]cc2)C1 + hydrogen atom ([H]) | 472 |
| C-C | [C]#C + [CH]1CCN(Cc2ccccc2)C1 | 513 |
| C-H | [C]#CC1CCN(Cc2ccccc2)C1 + hydrogen atom ([H]) | 557 |

## CCNS(=O)(=O)c1cccc(OC)c1

| bond | radicals formed | enthalpy of homolysis (kJ/mol) |
| --- | --- | --- |
| C-O | CCNS(=O)(=O)c1cccc([O])c1 + methyl radical ([CH3]) | 282 |
| N-S | CC[NH] + COc1cccc([S](=O)=O)c1 | 311 |
| C-S | CCN[S](=O)=O + COc1c[c]ccc1 | 356 |
| C-C | methyl radical ([CH3]) + [CH2]NS(=O)(=O)c1cccc(OC)c1 | 358 |
| C-N | ethyl radical ([CH2]C) + COc1cccc(S([NH])(=O)=O)c1 | 374 |
| C-H | C[CH]NS(=O)(=O)c1cccc(OC)c1 + hydrogen atom ([H]) | 395 |
| C-H | [CH2]Oc1cccc(S(=O)(=O)NCC)c1 + hydrogen atom ([H]) | 411 |
| N-H | CC[N]S(=O)(=O)c1cccc(OC)c1 + hydrogen atom ([H]) | 422 |
| C-H | [CH2]CNS(=O)(=O)c1cccc(OC)c1 + hydrogen atom ([H]) | 427 |
| C-O | CCNS(=O)(=O)c1c[c]ccc1 + methoxy radical (C[O]) | 430 |
| C-H | CCNS(=O)(=O)c1c[c]cc(OC)c1 + hydrogen atom ([H]) | 473 |
| C-H | CCNS(=O)(=O)c1cc[c]c(OC)c1 + hydrogen atom ([H]) | 475 |
| C-H | CCNS(=O)(=O)c1[c]c(OC)ccc1 + hydrogen atom ([H]) | 478 |
| C-H | CCNS(=O)(=O)c1[c]ccc(OC)c1 + hydrogen atom ([H]) | 482 |

## CN(C)C1(C=O)CCCCN1

| bond | radicals formed | enthalpy of homolysis (kJ/mol) |
| --- | --- | --- |
| C-C | CN(C)[C]1CCCCN1 + formyl radical ([CH]=O) | 310 |
| C-N | methyl radical ([CH3]) + C[N]C1(C=O)CCCCN1 | 325 |
| C-H | CN(C)C1([C]=O)CCCCN1 + hydrogen atom ([H]) | 371 |
| C-H | CN(C)C1(C=O)CCC[CH]N1 + hydrogen atom ([H]) | 386 |
| C-H | [CH2]N(C)C1(C=O)CCCCN1 + hydrogen atom ([H]) | 389 |
| N-H | CN(C)C1(C=O)CCCC[N]1 + hydrogen atom ([H]) | 404 |
| C-H | CN(C)C1(C=O)[CH]CCCN1 + hydrogen atom ([H]) | 410 |
| C-H | CN(C)C1(C=O)C[CH]CCN1 + hydrogen atom ([H]) | 415 |
| C-H | CN(C)C1(C=O)CC[CH]CN1 + hydrogen atom ([H]) | 423 |